**Enthalpies of homolysis, computed (isolated molecules, 298.15 K, machine-learned potential, ±0.5 kcal/mol)**

**C#CC1CCC(c2ccco2)C1=O**

| bond | radicals formed | enthalpy of homolysis (kcal/mol) |
| --- | --- | --- |
| C-H | [C]#CC1CCC(c2ccco2)C1=O + hydrogen atom, [H] | 133.5 |
| C-H | C#CC1CCC(c2[c]cco2)C1=O + hydrogen atom, [H] | 120.1 |
| C-H | C#CC1CCC(c2c[c]co2)C1=O + hydrogen atom, [H] | 120.0 |
| C-H | C#CC1CCC(c2cc[c]o2)C1=O + hydrogen atom, [H] | 119.9 |
| C-C | [C]#C + O=C1[CH]CCC1c1ccco1 | 114.5 |
| C-C | C#CC1CC[CH]C1=O + [c]1ccco1 | 102.7 |
| C-H | C#CC1[CH]CC(c2ccco2)C1=O + hydrogen atom, [H] | 100.3 |
| C-H | C#CC1C[CH]C(c2ccco2)C1=O + hydrogen atom, [H] | 99.6 |
| C-H | C#C[C]1CCC(c2ccco2)C1=O + hydrogen atom, [H] | 81.3 |
| C-H | C#CC1CC[C](c2ccco2)C1=O + hydrogen atom, [H] | 75.2 |

**[N-]=[N+]=NC=CCC(=O)O**

| bond | radicals formed | enthalpy of homolysis (kcal/mol) |
| --- | --- | --- |
| C-H | [N-]=[N+]=NC=[C]CC(=O)O + hydrogen atom, [H] | 112.6 |
| O-H | [N-]=[N+]=NC=CCC([O])=O + hydrogen atom, [H] | 109.9 |
| C-H | [N-]=[N+]=N[C]=CCC(=O)O + hydrogen atom, [H] | 109.4 |
| C-O | [N-]=[N+]=NC=CC[C]=O + hydroxyl radical, [OH] | 109.4 |
| C-C | [CH]=CN=[N+]=[N-] + [CH2]C(=O)O | 98.9 |
| C-N | [N]=[N+]=[N-] + [CH]=CCC(=O)O | 86.9 |
| C-H | [N-]=[N+]=NC=C[CH]C(=O)O + hydrogen atom, [H] | 78.6 |
| C-C | [CH2]C=CN=[N+]=[N-] + O=[C]O | 75.0 |